## Calculated bonds broken and formed (isolated molecules, 298.15 K, bond dissociation enthalpies in kJ/mol, from a machine-learned potential, ±2 kJ/mol)

OCCC1CCCCC1 ((2-hydroxyethyl)cyclohexane) + S (hydrogen sulfide) → OCCC1CCC(S)CC1 + [H][H] (hydrogen); broken C-H in OCCC1CCCCC1 ((2-hydroxyethyl)cyclohexane) 415.0, S-H in S (hydrogen sulfide) 380.5; formed C-S in OCCC1CCC(S)CC1 315.5, H-H in [H][H] (hydrogen) 435.4; ΔH 795.5 - 750.9 = 44.6 kJ/mol